Vibrations (calculated, gas phase, harmonic)

CS(=O)(=O)[C@H]1C[C@H]([C@@H](O)[C@@H]2C[C@H]3CC[C@@H]3N2)[C@@H]2CCCC[C@@H]21, C17H29NO3S

Harmonic vibrations (cm^-1): 26, 35, 44, 59, 76, 90, 114, 145, 163, 179, 204, 213, 235, 245, 255, 265, 292, 315, 322, 331, 342, 382, 400, 405, 450, 472, 502, 506, 514, 540, 549, 604, 610, 623, 652, 686, 702, 750, 784, 786, 798, 806, 831, 839, 874, 890, 899, 906, 915, 926, 934, 958, 959, 965, 971, 980, 988, 1018, 1025, 1034, 1060, 1064, 1071, 1077, 1100, 1110, 1114, 1125, 1138, 1146, 1161, 1163, 1171, 1179, 1181, 1193, 1210, 1216, 1220, 1234, 1247, 1255, 1267, 1270, 1272, 1283, 1292, 1307, 1311, 1318, 1329, 1336, 1344, 1348, 1350, 1357, 1359, 1370, 1375, 1383, 1385, 1392, 1404, 1410, 1411, 1424, 1440, 1461, 1465, 1467, 1488, 1488, 1492, 1496, 1497, 1504, 1507, 1508, 2947, 2965, 3014, 3018, 3020, 3023, 3025, 3028, 3040, 3040, 3053, 3061, 3065, 3068, 3072, 3074, 3075, 3076, 3078, 3079, 3083, 3130, 3132, 3137, 3148, 3164, 3178, 3520, 3739
Zero-point energy: 12.335 eV
Entropy at 298.15 K (vibrations below 60 cm^-1 counted as 60): 615.2 J/(mol K)
Rotational constants (GHz): 0.461, 0.140, 0.120

Fc1ccc(-c2cc(-c3ccncc3)[nH]n2)cc1, C14H10FN3

Harmonic vibrations (cm^-1): 16, 34, 58, 68, 104, 151, 209, 224, 291, 366, 380, 387, 398, 418, 432, 487, 516, 532, 558, 616, 643, 674, 692, 700, 703, 736, 752, 810, 828, 834, 840, 859, 878, 958, 965, 980, 985, 992, 1004, 1008, 1034, 1066, 1090, 1108, 1113, 1120, 1177, 1204, 1238, 1244, 1263, 1266, 1304, 1316, 1325, 1358, 1410, 1433, 1456, 1481, 1492, 1526, 1573, 1599, 1614, 1643, 1660, 1663, 3174, 3178, 3192, 3193, 3204, 3206, 3218, 3220, 3266, 3676
Zero-point energy: 5.789 eV
Entropy at 298.15 K (vibrations below 60 cm^-1 counted as 60): 494.9 J/(mol K)
Rotational constants (GHz): 1.786, 0.150, 0.140

C=C[C@H]1COC(=O)[C@@H]1C(C)=O, C8H10O3

Harmonic vibrations (cm^-1): 53, 64, 66, 146, 161, 166, 208, 254, 324, 360, 420, 479, 541, 576, 595, 667, 685, 712, 859, 901, 938, 954, 981, 986, 1016, 1054, 1074, 1094, 1134, 1161, 1184, 1205, 1234, 1255, 1289, 1324, 1334, 1369, 1398, 1409, 1472, 1475, 1488, 1530, 1698, 1780, 1837, 3039, 3043, 3053, 3084, 3118, 3132, 3144, 3152, 3168, 3245
Zero-point energy: 4.593 eV
Entropy at 298.15 K (vibrations below 60 cm^-1 counted as 60): 434.1 J/(mol K)
Rotational constants (GHz): 1.378, 1.067, 0.674

CC(=O)c1noc(Cc2c(F)cccc2CNc2ccccn2)n1, C17H15FN4O2

Harmonic vibrations (cm^-1): 9, 29, 33, 45, 58, 60, 72, 92, 110, 136, 151, 170, 175, 226, 259, 269, 300, 324, 342, 399, 407, 415, 461, 481, 496, 512, 534, 538, 546, 554, 574, 618, 629, 638, 682, 700, 724, 729, 749, 756, 789, 803, 821, 842, 869, 883, 886, 918, 948, 972, 975, 977, 994, 1001, 1006, 1015, 1024, 1051, 1053, 1062, 1089, 1109, 1131, 1172, 1173, 1183, 1187, 1204, 1243, 1280, 1284, 1294, 1308, 1327, 1338, 1366, 1370, 1390, 1395, 1443, 1457, 1470, 1472, 1478, 1492, 1505, 1510, 1523, 1528, 1571, 1617, 1629, 1631, 1655, 1662, 1773, 3056, 3065, 3091, 3129, 3134, 3147, 3165, 3174, 3182, 3194, 3196, 3210, 3215, 3220, 3536
Zero-point energy: 8.174 eV
Entropy at 298.15 K (vibrations below 60 cm^-1 counted as 60): 627.0 J/(mol K)
Rotational constants (GHz): 0.255, 0.237, 0.140

O=C(C1CCOCC1)[C@H]1CCCS[C@H]1O, C11H18O3S

Harmonic vibrations (cm^-1): 36, 38, 88, 112, 129, 150, 208, 223, 247, 252, 302, 327, 335, 360, 411, 421, 444, 466, 477, 536, 562, 608, 642, 688, 743, 797, 808, 827, 846, 880, 886, 914, 937, 943, 967, 1001, 1008, 1031, 1050, 1063, 1094, 1111, 1127, 1144, 1152, 1164, 1190, 1208, 1216, 1240, 1269, 1274, 1279, 1300, 1312, 1323, 1329, 1332, 1344, 1364, 1374, 1388, 1389, 1394, 1399, 1409, 1426, 1471, 1476, 1484, 1489, 1495, 1502, 1512, 1736, 2970, 2976, 2996, 3028, 3033, 3035, 3039, 3045, 3057, 3059, 3076, 3088, 3091, 3108, 3110, 3114, 3119, 3748
Zero-point energy: 7.759 eV
Entropy at 298.15 K (vibrations below 60 cm^-1 counted as 60): 495.3 J/(mol K)
Rotational constants (GHz): 1.215, 0.271, 0.244

C#Cc1cccc(NC(=O)CCl)c1, C10H8ClNO

Harmonic vibrations (cm^-1): 26, 57, 81, 85, 137, 146, 216, 253, 318, 362, 412, 467, 470, 486, 536, 556, 615, 630, 639, 662, 672, 700, 777, 794, 811, 887, 922, 933, 936, 1004, 1005, 1021, 1112, 1182, 1190, 1205, 1258, 1279, 1290, 1338, 1346, 1444, 1461, 1525, 1594, 1632, 1657, 1750, 2167, 3111, 3175, 3181, 3195, 3214, 3256, 3462, 3594
Zero-point energy: 4.230 eV
Entropy at 298.15 K (vibrations below 60 cm^-1 counted as 60): 462.1 J/(mol K)
Rotational constants (GHz): 1.281, 0.349, 0.275